# Calculated vibrations (isolated molecules, harmonic)

## CC(C)[C@@H]1C=C[C@H](c2ccncc2)C=C1, C14H17N

Harmonic vibrations (cm^-1): 16, 42, 69, 109, 119, 201, 237, 240, 256, 274, 275, 345, 357, 384, 414, 470, 528, 560, 571, 587, 652, 677, 722, 741, 765, 832, 840, 879, 886, 900, 926, 934, 962, 975, 979, 997, 1000, 1004, 1004, 1009, 1031, 1090, 1092, 1104, 1121, 1160, 1191, 1211, 1222, 1225, 1239, 1252, 1285, 1299, 1323, 1345, 1372, 1374, 1386, 1406, 1416, 1423, 1443, 1450, 1494, 1499, 1513, 1518, 1529, 1611, 1644, 1682, 1730, 2976, 2997, 3015, 3029, 3032, 3103, 3107, 3109, 3113, 3142, 3153, 3167, 3168, 3171, 3175, 3187, 3196
Zero-point energy: 7.517 eV
Entropy at 298.15 K (vibrations below 60 cm^-1 counted as 60): 482.3 J/(mol K)
Rotational constants (GHz): 1.386, 0.335, 0.306

## F[C@H]1C=C(S)C1, C4H5FS

Harmonic vibrations (cm^-1): 110, 236, 264, 387, 417, 447, 554, 770, 847, 896, 935, 988, 1010, 1067, 1144, 1175, 1219, 1240, 1301, 1371, 1481, 1612, 2703, 3072, 3089, 3136, 3229
Zero-point energy: 2.151 eV
Entropy at 298.15 K (vibrations below 60 cm^-1 counted as 60): 327.1 J/(mol K)
Rotational constants (GHz): 9.984, 1.482, 1.372

## CC(=O)N[C@H]1CCC[C@@H](N(C)C)[C@H]1C, C11H22N2O

Harmonic vibrations (cm^-1): 37, 48, 55, 71, 87, 115, 165, 185, 203, 237, 258, 276, 291, 294, 324, 366, 371, 391, 408, 445, 463, 498, 553, 587, 603, 640, 658, 801, 831, 866, 905, 923, 933, 974, 1002, 1009, 1018, 1040, 1058, 1063, 1066, 1091, 1112, 1126, 1145, 1164, 1178, 1185, 1195, 1243, 1264, 1274, 1288, 1296, 1327, 1338, 1348, 1362, 1374, 1388, 1393, 1402, 1410, 1416, 1429, 1442, 1474, 1479, 1490, 1493, 1494, 1499, 1501, 1506, 1510, 1516, 1520, 1527, 1547, 1740, 2870, 2931, 2944, 3021, 3026, 3041, 3047, 3050, 3056, 3069, 3078, 3084, 3090, 3094, 3104, 3115, 3130, 3138, 3138, 3142, 3150, 3652
Zero-point energy: 8.900 eV
Entropy at 298.15 K (vibrations below 60 cm^-1 counted as 60): 524.6 J/(mol K)
Rotational constants (GHz): 1.107, 0.419, 0.350

## CC(=O)N[C@H]1CCC[C@@H](N(C)C)[C@@H]1C, C11H22N2O

Harmonic vibrations (cm^-1): 40, 58, 74, 84, 94, 133, 180, 201, 210, 229, 248, 279, 286, 298, 368, 376, 406, 436, 464, 489, 490, 538, 584, 608, 630, 680, 738, 802, 826, 869, 882, 899, 952, 969, 987, 1008, 1013, 1040, 1060, 1064, 1072, 1081, 1093, 1108, 1123, 1142, 1155, 1195, 1202, 1206, 1255, 1272, 1284, 1299, 1327, 1340, 1349, 1363, 1366, 1390, 1394, 1399, 1410, 1414, 1418, 1444, 1475, 1481, 1490, 1492, 1495, 1500, 1501, 1505, 1514, 1515, 1518, 1533, 1554, 1730, 2910, 2952, 2957, 3035, 3038, 3041, 3053, 3053, 3064, 3075, 3084, 3090, 3093, 3097, 3101, 3112, 3126, 3139, 3139, 3142, 3144, 3524
Zero-point energy: 8.925 eV
Entropy at 298.15 K (vibrations below 60 cm^-1 counted as 60): 512.4 J/(mol K)
Rotational constants (GHz): 0.865, 0.542, 0.453

## C1CS[C@]2(CCN3CCC[C@H]4NCC[C@H]43)CC[C@H]2C1, C16H28N2S

Harmonic vibrations (cm^-1): 13, 35, 53, 83, 102, 125, 162, 189, 205, 218, 244, 252, 300, 315, 333, 342, 353, 376, 415, 425, 445, 467, 487, 495, 546, 568, 620, 641, 660, 687, 702, 782, 788, 789, 805, 832, 846, 869, 874, 892, 900, 903, 909, 914, 923, 957, 971, 993, 1001, 1001, 1025, 1029, 1043, 1054, 1062, 1079, 1096, 1104, 1121, 1123, 1127, 1133, 1156, 1171, 1183, 1196, 1214, 1216, 1224, 1237, 1241, 1251, 1258, 1261, 1278, 1285, 1296, 1310, 1316, 1318, 1323, 1325, 1327, 1345, 1351, 1354, 1364, 1372, 1377, 1387, 1398, 1414, 1424, 1439, 1468, 1470, 1484, 1487, 1490, 1491, 1497, 1498, 1504, 1508, 1514, 1517, 1526, 2958, 3017, 3024, 3028, 3028, 3031, 3036, 3038, 3046, 3051, 3056, 3057, 3068, 3072, 3073, 3076, 3078, 3082, 3085, 3090, 3092, 3101, 3102, 3108, 3123, 3123, 3136, 3518
Zero-point energy: 11.665 eV
Entropy at 298.15 K (vibrations below 60 cm^-1 counted as 60): 554.3 J/(mol K)
Rotational constants (GHz): 0.676, 0.180, 0.167

## C1CS[C@]2(CCN3CCC[C@H]4NCC[C@@H]43)CC[C@@H]2C1, C16H28N2S

Harmonic vibrations (cm^-1): 16, 38, 63, 87, 100, 113, 150, 162, 176, 196, 254, 264, 284, 302, 325, 337, 339, 346, 408, 417, 428, 445, 460, 519, 544, 577, 588, 612, 666, 682, 698, 758, 787, 800, 811, 815, 854, 866, 879, 893, 908, 916, 927, 950, 952, 953, 962, 997, 1011, 1013, 1030, 1045, 1051, 1053, 1080, 1100, 1106, 1110, 1119, 1139, 1147, 1158, 1170, 1181, 1189, 1195, 1214, 1217, 1231, 1240, 1250, 1261, 1267, 1272, 1280, 1286, 1302, 1310, 1313, 1319, 1326, 1328, 1342, 1354, 1361, 1372, 1376, 1378, 1381, 1393, 1403, 1403, 1412, 1422, 1468, 1470, 1477, 1480, 1485, 1488, 1492, 1495, 1497, 1501, 1503, 1508, 1523, 2874, 2924, 3004, 3011, 3013, 3016, 3024, 3027, 3034, 3040, 3043, 3047, 3053, 3060, 3061, 3061, 3063, 3075, 3083, 3086, 3092, 3095, 3096, 3104, 3114, 3117, 3134, 3497
Zero-point energy: 11.640 eV
Entropy at 298.15 K (vibrations below 60 cm^-1 counted as 60): 560.0 J/(mol K)
Rotational constants (GHz): 0.670, 0.184, 0.168